Calculated geometry and vibrations (gas phase, Å, at the energy minimum)

CCOB(O)[C@@H]1c2nncnc2C[C@H]1C, C9H14BN3O2:

29
CCOB(O)[C@@H]1c2nncnc2C[C@H]1C C9H14BN3O2
C -0.7309 3.5511 2.0726
C -0.1254 2.2343 2.5019
O 0.3056 1.4775 1.3661
B -0.5838 0.6977 0.7025
O -1.8730 0.6106 1.1166
C -0.0616 -0.0927 -0.5752
C -0.8508 -1.3190 -0.9149
N -2.1403 -1.4934 -0.7326
N -2.6596 -2.6874 -1.0862
C -1.8434 -3.5977 -1.5859
N -0.5078 -3.5002 -1.7866
C -0.0229 -2.3336 -1.4347
C 1.3919 -1.8518 -1.4943
C 1.3914 -0.6401 -0.5342
C 2.4446 0.3986 -0.8667
H -0.0185 4.1231 1.4806
H -1.0048 4.1398 2.9479
H -1.6274 3.3809 1.4795
H -0.8423 1.6506 3.0779
H 0.7630 2.3955 3.1091
H -2.3756 -0.0221 0.5796
H -0.1416 0.5954 -1.4302
H -2.3080 -4.5349 -1.8557
H 1.6103 -1.5248 -2.5159
H 2.1108 -2.6253 -1.2326
H 1.5722 -1.0171 0.4763
H 2.2884 0.7868 -1.8749
H 3.4453 -0.0316 -0.8234
H 2.3943 1.2298 -0.1666

Vibrational wavenumbers, cm⁻¹: 38, 51, 82, 90, 117, 121, 189, 216, 245, 251, 281, 290, 336, 369, 387, 445, 447, 498, 523, 558, 622, 649, 699, 764, 787, 813, 822, 833, 876, 899, 920, 935, 959, 965, 1024, 1062, 1073, 1107, 1127, 1143, 1152, 1166, 1188, 1209, 1223, 1237, 1246, 1263, 1306, 1330, 1341, 1364, 1378, 1387, 1401, 1415, 1418, 1434, 1467, 1472, 1496, 1502, 1509, 1513, 1533, 1592, 1620, 2972, 3023, 3030, 3036, 3045, 3064, 3102, 3109, 3117, 3124, 3133, 3139, 3210, 3641
Zero-point energy: 6.480 eV
Entropy at 298.15 K (vibrations below 60 cm^-1 counted as 60): 494.2 J/(mol K)
Rotational constants (GHz): 1.090, 0.394, 0.301

CCOB(O)c1c(C(F)(F)F)c(N)c(CN)c2c(F)cc(C)cc12, C15H17BF4N2O2:

41
CCOB(O)c1c(C(F)(F)F)c(N)c(CN)c2c(F)cc(C)cc12 C15H17BF4N2O2
C 1.2084 -1.9996 -3.7314
C 0.0648 -1.8514 -2.7541
O -0.7216 -0.7140 -3.0920
B -0.7795 0.3980 -2.3285
O -1.5898 1.3896 -2.7982
C -0.0883 0.5078 -0.8997
C 1.1626 1.0373 -0.6674
C 1.9815 1.5600 -1.8119
F 1.3584 1.4495 -2.9875
F 3.1520 0.9133 -1.9337
F 2.2860 2.8632 -1.6599
C 1.7347 1.0816 0.6378
N 3.0134 1.5639 0.8589
C 1.0319 0.5575 1.7184
C 1.7885 0.4441 3.0176
N 2.0319 1.7744 3.5992
C -0.2995 0.1024 1.5248
C -1.1864 -0.2926 2.5638
F -0.8062 -0.1356 3.8506
C -2.4404 -0.7789 2.3507
C -2.9475 -0.9011 1.0367
C -4.3218 -1.4606 0.8161
C -2.1569 -0.4768 0.0022
C -0.8501 0.0414 0.2118
H 0.8280 -2.0534 -4.7494
H 1.7658 -2.9110 -3.5178
H 1.8891 -1.1533 -3.6616
H 0.4365 -1.7671 -1.7311
H -0.5957 -2.7166 -2.8023
H -1.6152 2.1486 -2.2158
H 3.4227 2.1093 0.1220
H 3.1059 1.9995 1.7684
H 1.2936 -0.2401 3.6980
H 2.7667 0.0208 2.7775
H 1.1472 2.2053 3.8360
H 2.5503 1.6824 4.4636
H -3.0439 -1.0448 3.2078
H -4.3695 -2.5046 1.1268
H -4.6003 -1.4054 -0.2338
H -5.0644 -0.9128 1.3965
H -2.5428 -0.5301 -1.0088

Vibrational wavenumbers, cm⁻¹: 25, 30, 45, 51, 58, 76, 84, 101, 116, 121, 130, 147, 168, 202, 218, 225, 237, 251, 264, 270, 296, 312, 334, 351, 363, 395, 403, 420, 432, 447, 472, 493, 521, 530, 532, 544, 556, 584, 587, 599, 621, 626, 677, 714, 719, 750, 761, 780, 811, 816, 867, 870, 878, 897, 932, 968, 1001, 1005, 1020, 1034, 1056, 1066, 1092, 1115, 1138, 1145, 1156, 1173, 1188, 1192, 1196, 1237, 1264, 1290, 1308, 1318, 1329, 1342, 1384, 1393, 1398, 1417, 1421, 1424, 1441, 1457, 1466, 1475, 1493, 1494, 1506, 1507, 1532, 1533, 1549, 1618, 1627, 1655, 1684, 1694, 3038, 3040, 3042, 3048, 3089, 3101, 3127, 3131, 3139, 3139, 3167, 3193, 3492, 3496, 3581, 3672, 3892
Zero-point energy: 8.610 eV
Entropy at 298.15 K (vibrations below 60 cm^-1 counted as 60): 671.3 J/(mol K)
Rotational constants (GHz): 0.286, 0.221, 0.145

CCOB(O)c1c(N(O)[C@@H](C#N)[C@@H](O)OC)oc(Br)c1NC, C11H17BBrN3O6:

39
CCOB(O)c1c(N(O)[C@@H](C#N)[C@@H](O)OC)oc(Br)c1NC C11H17BBrN3O6
C 3.2511 0.1271 -4.5895
C 1.9042 0.5394 -4.0509
O 1.6922 -0.1307 -2.8020
B 0.6381 0.2294 -2.0211
O -0.1968 1.2229 -2.4111
C 0.4634 -0.5252 -0.6679
C -0.4818 -0.2484 0.2653
N -1.5076 0.6983 0.2114
O -2.7400 0.1599 -0.2635
C -1.7058 1.4987 1.4185
C -2.0802 2.8711 1.0463
N -2.3978 3.9465 0.7675
C -2.7584 0.9570 2.4161
O -2.8263 -0.4417 2.4262
O -2.3941 1.4977 3.6389
C -3.4249 1.4020 4.6150
O -0.3442 -1.0316 1.3760
C 0.7429 -1.8422 1.1277
Br 1.1205 -3.0487 2.4839
C 1.2681 -1.5913 -0.1068
N 2.3079 -2.1904 -0.7812
C 3.4205 -2.7626 -0.0455
H 3.2924 -0.9507 -4.7364
H 3.4351 0.6130 -5.5466
H 4.0426 0.4149 -3.8997
H 1.1031 0.2627 -4.7362
H 1.8515 1.6158 -3.8935
H -0.8825 1.3863 -1.7518
H -3.0292 -0.4514 0.4349
H -0.7516 1.5390 1.9456
H -3.7590 1.2839 2.1240
H -1.9432 -0.7993 2.5834
H -3.0379 1.8573 5.5198
H -4.3114 1.9453 4.2830
H -3.6830 0.3613 4.8056
H 2.5710 -1.6485 -1.5894
H 3.1189 -3.6766 0.4596
H 4.2027 -3.0148 -0.7564
H 3.8295 -2.0754 0.7010

Vibrational wavenumbers, cm⁻¹: 12, 24, 33, 41, 51, 63, 72, 84, 89, 98, 127, 133, 142, 156, 165, 172, 195, 202, 208, 225, 247, 269, 276, 286, 303, 313, 339, 350, 392, 408, 424, 441, 464, 518, 544, 584, 611, 632, 647, 663, 675, 682, 691, 706, 754, 776, 809, 812, 874, 912, 996, 1010, 1024, 1036, 1043, 1090, 1113, 1125, 1134, 1138, 1140, 1154, 1159, 1184, 1188, 1188, 1211, 1226, 1244, 1286, 1318, 1324, 1346, 1376, 1393, 1401, 1417, 1433, 1454, 1461, 1466, 1468, 1487, 1495, 1498, 1502, 1508, 1520, 1523, 1531, 1568, 1610, 1688, 2300, 3009, 3031, 3047, 3056, 3059, 3087, 3099, 3104, 3109, 3129, 3133, 3143, 3166, 3584, 3631, 3748, 3751
Zero-point energy: 8.205 eV
Entropy at 298.15 K (vibrations below 60 cm^-1 counted as 60): 704.8 J/(mol K)
Rotational constants (GHz): 0.237, 0.173, 0.106

CCOB(O)c1nc(OC2CCCCCCC2)no1, C12H21BN2O4:

40
CCOB(O)c1nc(OC2CCCCCCC2)no1 C12H21BN2O4
C 3.5549 1.4153 2.1497
C 2.7636 0.5966 3.1416
O 2.2122 1.4345 4.1603
B 1.0129 2.0283 4.1028
O 0.6260 2.7776 5.1645
C 0.0138 1.9101 2.8729
N 0.1509 1.3730 1.6944
C -1.0654 1.6258 1.1103
O -1.3863 1.2879 -0.1261
C -0.4881 0.3717 -0.8135
C -0.6966 -1.0294 -0.2559
C -2.0145 -1.7035 -0.6602
C -1.8984 -2.7441 -1.7743
C -1.4854 -2.2699 -3.1691
C -0.0585 -1.7133 -3.2783
C 0.0501 -0.1842 -3.2689
C -0.8230 0.5748 -2.2758
N -1.9222 2.2723 1.8625
O -1.1944 2.4699 3.0413
H 4.0297 0.7581 1.4217
H 2.9004 2.1007 1.6139
H 4.3277 1.9869 2.6598
H 3.4070 -0.1092 3.6623
H 1.9699 0.0456 2.6411
H -0.2452 3.1624 5.0543
H 0.5341 0.6958 -0.6136
H 0.1520 -1.6490 -0.5469
H -0.6367 -0.9473 0.8300
H -2.4215 -2.2147 0.2132
H -2.7534 -0.9440 -0.9245
H -2.8635 -3.2479 -1.8624
H -1.1851 -3.5098 -1.4523
H -2.2042 -1.5349 -3.5414
H -1.5734 -3.1312 -3.8330
H 0.5564 -2.1475 -2.4892
H 0.3876 -2.0563 -4.2131
H 1.0960 0.1004 -3.1269
H -0.2267 0.1752 -4.2622
H -1.8740 0.3302 -2.4319
H -0.7285 1.6428 -2.4768

Vibrational wavenumbers, cm⁻¹: 13, 33, 38, 47, 64, 97, 107, 136, 161, 186, 200, 206, 221, 256, 274, 281, 317, 333, 352, 369, 401, 437, 450, 479, 499, 555, 567, 568, 578, 602, 725, 733, 774, 778, 783, 814, 820, 828, 866, 886, 889, 917, 944, 976, 985, 997, 1000, 1034, 1038, 1068, 1086, 1109, 1116, 1121, 1139, 1143, 1144, 1181, 1184, 1206, 1221, 1247, 1268, 1290, 1299, 1314, 1320, 1344, 1350, 1367, 1383, 1385, 1392, 1396, 1397, 1399, 1407, 1412, 1424, 1427, 1487, 1490, 1493, 1494, 1496, 1496, 1500, 1506, 1518, 1525, 1546, 1564, 1622, 3010, 3024, 3027, 3039, 3043, 3046, 3052, 3054, 3063, 3064, 3069, 3072, 3074, 3080, 3084, 3098, 3103, 3117, 3126, 3141, 3869
Zero-point energy: 9.308 eV
Entropy at 298.15 K (vibrations below 60 cm^-1 counted as 60): 585.2 J/(mol K)
Rotational constants (GHz): 0.687, 0.178, 0.161